## Isomers of C10H12O4 (calculated, gas phase, 298.15 K, ±1 kJ/mol)

isomer: ΔH relative to the lowest isomer listed (kJ/mol)
- CO[C@@H]1C[C@H](OC(=O)c2ccco2)C1: 0
- CO[C@@H]1C[C@@H](OC(=O)c2ccco2)C1: 4